Computed isomers (isolated molecules, 298.15 K)

**C17H27N5O2 (±0.3 kcal/mol)**

isomer: enthalpy above the lowest of these (kcal/mol)
CC(C)(C)C(C)(C)/C(=C/[C@H](O)n1ccc(CCO)c1)c1nnn[nH]1: 0.0
CC(C)(C)C(C)(C)/C(=C\[C@H](O)n1ccc(CCO)c1)c1nnn[nH]1: 12.0

**C7H12BrNO2 (±0.5 kcal/mol)**

CC(=O)CCC(=O)N(C)CBr: 0.0
COC(=O)C1CCN(Br)CC1: 22.5

**C12H20N6O3 (±0.3 kcal/mol)**

CN[C@]1(NC(=O)CC(C)C)O[C@@H](NN)Oc2nnccc21: 0.0
CN[C@]1(NC(=O)CC(C)C)O[C@H](NN)Oc2nnccc21: 0.1

**C10H11NO2 (±0.6 kcal/mol)**

O=C(O)[C@H]1CCCc2ccncc21: 0.0
NC(=O)c1ccc2c(c1)OCCC2: 4.1
CC(=O)N[C@H]1Cc2ccccc2O1: 8.0
C=C(CC)c1ccc(C(=O)O)cn1: 13.5
C=Cc1ccc(C(=O)OC)cc1N: 19.3
C=Cc1cccc(CN)c1C(=O)O: 19.4
C[C@H]1O[C@@H]1NC(=O)c1ccccc1: 31.0
O=C(c1ccccn1)[C@H]1CCCO1: 31.4
O=[N+]([O-])c1cccc2c1CCCC2: 71.3
CCOc1cnccc1C#COC: 88.1
C#Cc1ccc([C@H](CO)NO)cc1: 94.8
CC[C@H]1c2ccccc2[C@@H]1[N+](=O)[O-]: 98.1

**C14H20N4O2 (±0.3 kcal/mol)**

C=C[C@H]1CCCN(C)[C@H]1NC(=O)[C@@H]1COc2[nH]cnc21: 0.0
C=C[C@H]1CCCN(C)[C@H]1NC(=O)[C@H]1COc2[nH]cnc21: 1.5
C=C[C@H]1CCCN(C)[C@@H]1NC(=O)[C@H]1COc2[nH]cnc21: 1.5
C=C[C@H]1CCCN(C)[C@@H]1NC(=O)[C@@H]1COc2[nH]cnc21: 1.5

**C15H18N2O2 (±0.3 kcal/mol)**

O=C[C@]12CCC[C@H]1CCO[C@H]2/C=N\c1ccccn1: 0.0
O=C[C@]12CCC[C@H]1CCO[C@@H]2/C=N\c1ccccn1: 2.1
O=C[C@]12CCC[C@@H]1CCO[C@H]2/C=N/c1ccccn1: 2.4
O=C[C@]12CCC[C@@H]1CCO[C@H]2/C=N\c1ccccn1: 5.7

**C8H10F2O2 (±0.2 kcal/mol)**

O=C(/C=C/[C@H](O)C1CC1)C(F)F: 0.0
O=C(/C=C\[C@H](O)C1CC1)C(F)F: 1.8

**C13H24N2O (±0.3 kcal/mol)**

CC(=O)N[C@H]1CCNCC[C@@H]2CCCC[C@@H]21: 0.0
CC(=O)N[C@H]1CCNCC[C@H]2CCCC[C@@H]21: 1.4
CC(=O)N[C@H]1CCNCC[C@H]2CCCC[C@H]21: 2.7
CC(=O)N[C@H]1CCNCC[C@@H]2CCCC[C@H]21: 2.9